Bond dissociation enthalpy by substituent, calculated (gas phase, 298.15 K, from a machine-learned potential, ±0.02 eV)

| substituent | molecule | product | bond dissociation enthalpy (eV) |
| --- | --- | --- | --- |
| 2-oxopropyl | C=CC(CC(C)=O)OC(=O)CCCO | C=CC(CC(C)=O)O[C]=O + [CH2]CCO | 4.076 |
| dimethylamino | C=CC(OC(=O)CCCO)N(C)C | C=CC(O[C]=O)N(C)C + [CH2]CCO | 4.077 |
| cyclopropyl | C=CC(OC(=O)CCCO)C1CC1 | C=CC(O[C]=O)C1CC1 + [CH2]CCO | 4.103 |
| H | C=CCOC(=O)CCCO | C=CCO[C]=O + [CH2]CCO | 4.121 |
| 4-chlorophenyl | C=CC(OC(=O)CCCO)c1ccc(Cl)cc1 | C=CC(O[C]=O)c1ccc(Cl)cc1 + [CH2]CCO | 4.149 |
| formyl | C=CC(C=O)OC(=O)CCCO | C=CC(C=O)O[C]=O + [CH2]CCO | 4.210 |
| nitro | C=CC(OC(=O)CCCO)[N+](=O)[O-] | C=CC(O[C]=O)[N+](=O)[O-] + [CH2]CCO | 4.296 |

| substituent | molecule | product | bond dissociation enthalpy (eV) |
| --- | --- | --- | --- |
| mercapto | NCCNC(=O)CS | NC[CH]NC(=O)CS + [H] | 3.965 |
| methoxy | COCC(=O)NCCN | COCC(=O)N[CH]CN + [H] | 3.981 |
| amino | NCCNC(=O)CN | NC[CH]NC(=O)CN + [H] | 3.991 |
| 2-furyl | NCCNC(=O)Cc1ccco1 | NC[CH]NC(=O)Cc1ccco1 + [H] | 4.003 |
| vinyl | C=CCC(=O)NCCN | C=CCC(=O)N[CH]CN + [H] | 4.007 |
| acetyl | CC(=O)CC(=O)NCCN | CC(=O)CC(=O)N[CH]CN + [H] | 4.011 |
| trifluoromethoxy | NCCNC(=O)COC(F)(F)F | NC[CH]NC(=O)COC(F)(F)F + [H] | 4.018 |
| methylsulfonyl | CS(=O)(=O)CC(=O)NCCN | CS(=O)(=O)CC(=O)N[CH]CN + [H] | 4.053 |